## Computed geometry and vibrations (gas phase, Å, at the energy minimum)

### Cc1ccc(C2=C[C@H]2[N+](=O)[O-])cc1, C10H9NO2

Frequencies (harmonic, cm-1): 26, 39, 43, 52, 106, 162, 257, 278, 336, 357, 410, 432, 455, 522, 556, 636, 653, 700, 731, 751, 779, 819, 837, 853, 909, 946, 970, 988, 1008, 1026, 1039, 1064, 1066, 1130, 1166, 1199, 1234, 1246, 1307, 1320, 1339, 1400, 1419, 1440, 1497, 1499, 1547, 1612, 1616, 1660, 1828, 3041, 3109, 3133, 3173, 3177, 3178, 3194, 3197, 3306
Zero-point energy: 105.5 kcal/mol
Entropy at 298.15 K (vibrations below 60 cm^-1 counted as 60): 457.6 J/(mol K)
Rotational constants (GHz): 2.078, 0.395, 0.358

22
Cc1ccc(C2=C[C@H]2[N+](=O)[O-])cc1
H -1.4256 -0.6396 -2.8375
C 2.1567 -2.1406 1.0291
C -1.1295 -0.2879 -1.8581
C -1.7468 0.8448 -1.3211
H -0.0751 0.9503 1.6393
H 2.7132 -2.9953 0.6983
H 0.3264 -1.8405 -1.5807
C -2.7857 1.5956 -2.1030
C 0.2385 -0.5223 0.1122
H -1.8265 2.1521 0.3770
H -3.3186 0.9351 -2.7841
C -0.1464 -0.9658 -1.1555
O 3.0941 0.3416 3.4705
C 1.2572 -1.2176 0.8578
C -0.3735 0.6060 0.6582
H 1.5456 -1.4239 3.1124
H -3.5100 2.0666 -1.4415
H -2.3210 2.3820 -2.6990
O 3.6906 0.2042 1.3876
C -1.3560 1.2788 -0.0548
C 1.9791 -1.1956 2.1479
N 3.0134 -0.1283 2.3450

### Cc1ccc(C2=C[C@H]2[Si](C)(C)C)cc1, C13H18Si

Frequencies (harmonic, cm-1): 18, 24, 36, 48, 99, 114, 140, 148, 163, 164, 176, 198, 212, 222, 266, 336, 347, 369, 412, 425, 498, 529, 603, 625, 651, 672, 676, 687, 699, 709, 731, 766, 777, 798, 836, 852, 859, 862, 864, 890, 968, 985, 986, 1010, 1038, 1041, 1064, 1116, 1129, 1195, 1231, 1245, 1284, 1284, 1291, 1302, 1316, 1335, 1418, 1437, 1457, 1458, 1460, 1468, 1471, 1477, 1496, 1500, 1544, 1612, 1658, 1814, 3012, 3023, 3025, 3025, 3038, 3104, 3105, 3106, 3107, 3108, 3109, 3111, 3129, 3172, 3173, 3191, 3194, 3285
Zero-point energy: 166.7 kcal/mol
Entropy at 298.15 K (vibrations below 60 cm^-1 counted as 60): 551.5 J/(mol K)
Rotational constants (GHz): 1.390, 0.290, 0.266

32
Cc1ccc(C2=C[C@H]2[Si](C)(C)C)cc1
H -4.2219 -2.8305 -0.8167
H -3.5057 -2.3195 -2.3460
Si -2.2989 -1.3033 -0.4315
H 5.1180 1.7105 1.8050
C 0.7304 1.3124 0.7491
C -2.8389 -0.7563 1.2759
C 2.3187 0.8606 -1.0018
C -0.0844 0.4026 -1.3785
H 1.5436 2.0933 2.5707
H -1.9852 -0.4276 1.8709
H -2.2170 1.0336 -1.4560
H -0.6478 -2.9519 -1.2735
H -3.3250 -1.5712 1.8151
H -0.2910 1.3107 1.1060
C -1.5850 0.1459 -1.3648
H -1.3488 -3.4833 0.2559
C 3.0822 1.7550 1.1175
H -0.1012 -2.2340 0.2392
H 3.9438 2.1628 3.0437
H 4.3939 3.3134 1.7909
C 1.7638 1.7515 1.5676
H -0.4406 -0.3812 -3.5041
C 4.1960 2.2591 1.9894
C -0.9767 -2.6146 -0.2896
H 2.5334 0.5068 -2.0010
H 4.3620 1.2878 -0.5413
C 0.9953 0.8635 -0.5455
H -4.5573 -1.2221 -1.4546
C -0.5679 -0.0619 -2.4872
C 3.3422 1.2989 -0.1785
C -3.7829 -1.9832 -1.3460
H -3.5470 0.0722 1.2199